Bond dissociation enthalpies, computed (isolated molecules, 298.15 K, ±2 kJ/mol)

COC(=O)C=CC(C=O)CN

bond	radicals formed	bond dissociation enthalpy (kJ/mol)
C-O	[CH3] + NCC(C=O)C=CC([O])=O	368
C-O	C[O] + NCC(C=O)C=C[C]=O	423
C-C	CO[C]=O + [CH]=CC(C=O)CN	440
C-C	[CH]=CC(=O)OC + NC[CH]C=O	391
C-C	COC(=O)C=C[CH]CN + [CH]=O	280
C-C	COC(=O)C=C[CH]C=O + [CH2]N	262
C-N	[CH2]C(C=O)C=CC(=O)OC + [NH2]	365
C-H	[CH2]OC(=O)C=CC(C=O)CN + [H]	414
C-H	COC(=O)[C]=CC(C=O)CN + [H]	468
C-H	COC(=O)C=[C]C(C=O)CN + [H]	454
C-H	COC(=O)C=C[C](C=O)CN + [H]	335
C-H	COC(=O)C=CC([C]=O)CN + [H]	377
C-H	COC(=O)C=CC([CH]N)C=O + [H]	387
N-H	COC(=O)C=CC(C=O)C[NH] + [H]	423

COC(C=O)C=CB(O)O

bond	radicals formed	bond dissociation enthalpy (kJ/mol)
C-O	[CH3] + [O]C(C=O)C=CB(O)O	363
C-O	C[O] + O=C[CH]C=CB(O)O	274
C-C	CO[CH]C=CB(O)O + [CH]=O	263
C-C	CO[CH]C=O + [CH]=CB(O)O	354
C-B	[CH]=CC(C=O)OC + O[B]O	499
B-O	COC(C=O)C=C[B]O + [OH]	635
C-H	[CH2]OC(C=O)C=CB(O)O + [H]	418
C-H	CO[C](C=O)C=CB(O)O + [H]	315
C-H	COC([C]=O)C=CB(O)O + [H]	386
C-H	COC([C]=CB(O)O)C=O + [H]	453
C-H	COC(C=O)C=[C]B(O)O + [H]	438
O-H	COC(C=O)C=CB([O])O + [H]	492